A distorted molecule, calculated positions (Å), displacements from the relaxed shape (Å), forces (kJ/mol/Å, ±0.9) and work on the way back, half of force times distance (kJ/mol). Atoms in the order of the SMILES, hydrogens last

CNCC(=O)O

C1: at (1.042, 0.861, 0.476); moved by (-0.100, -0.121, -0.050); force (785.8, 1141.1, 516.9); work (121.2)
N2: at (0.886, -0.346, 0.216); moved by (0.144, 0.059, -0.087); force (-641.0, -853.0, -240.6); work (60.8)
C3: at (-0.587, -0.597, 0.373); moved by (0.111, -0.005, -0.014); force (-375.1, -196.2, -55.7); work (19.9)
C4: at (-1.393, -0.314, -0.929); moved by (-0.033, 0.027, 0.034); force (392.2, -138.0, -179.0); work (11.4)
O5: at (-2.550, -0.224, -1.081); moved by (-0.015, -0.082, 0.010); force (-163.4, 51.6, 37.4); work (0.7)
O6: at (-0.508, -0.406, -2.028); moved by (0.003, -0.008, -0.033); force (-85.7, 25.1, 142.9); work (2.6)
H7: at (0.882, 1.375, 1.562); moved by (0.060, 0.010, 0.064); force (-46.8, -152.9, -185.0); work (8.1)
H8: at (0.760, 1.595, -0.206); moved by (0.062, -0.014, 0.041); force (-101.3, 82.8, -142.8); work (6.6)
H9: at (2.284, 1.010, 0.469); moved by (0.061, -0.057, 0.022); force (-256.1, 15.6, -12.1); work (8.4)
H10: at (1.224, -0.938, 0.879); moved by (0.008, 0.075, -0.073); force (188.6, -188.2, 184.3); work (13.0)
H11: at (-0.966, -1.729, 0.573); moved by (-0.050, -0.102, -0.076); force (153.1, 227.8, -30.5); work (14.3)
H12: at (-1.241, 0.005, 1.074); moved by (-0.053, -0.045, -0.051); force (161.4, -30.5, 17.1); work (4.0)
H13: at (0.346, -0.575, -1.578); moved by (-0.019, -0.024, 0.013); force (-12.0, 14.8, -53.1); work (0.4)

Sum of the work: 271.6 kJ/mol. Energy above the relaxed shape: 265.6 kJ/mol